Computed geometry of CC(=O)N[C@@H]1CC[C@@H](COC(F)(F)F)[C@H](C(N)=O)C1, C11H17F3N2O3 (isolated molecules, Å, at the energy minimum):

Rotational constants (GHz): 0.657, 0.171, 0.158

36
CC(=O)N[C@@H]1CC[C@@H](COC(F)(F)F)[C@H](C(N)=O)C1 C11H17F3N2O3
N 1.242 2.963 -0.963
H 0.881 -1.646 -0.357
C -0.799 -0.657 1.592
H 1.230 3.870 -1.393
C -0.176 0.013 -1.188
C -0.530 1.755 2.252
O 1.620 -2.205 -2.691
H 0.061 -3.125 -4.737
H -1.357 -2.738 -1.841
H -1.811 1.049 0.752
H -2.125 -1.462 0.099
C 0.044 -3.638 -3.778
C 1.240 2.304 3.693
O 0.824 1.518 2.699
C -0.135 -1.429 -0.693
C -1.104 -1.629 0.459
F 0.506 2.162 4.804
H -1.177 0.239 -1.567
C 0.494 -2.674 -2.708
N -0.429 -2.364 -1.762
H -0.620 2.789 1.922
H -0.952 -4.038 -3.603
F 1.201 3.604 3.376
C -0.811 0.794 1.117
H 0.531 0.127 -2.009
F 2.491 1.987 3.982
H -1.527 -0.781 2.396
H 1.174 0.793 0.292
H -1.047 -2.659 0.816
C 0.156 0.988 -0.054
H 2.108 2.469 -0.876
O -1.001 2.985 -0.711
C 0.064 2.403 -0.594
H -1.210 1.577 3.085
H 0.759 -4.456 -3.826
H 0.182 -0.888 2.013